Conformers of OB(O)[C@@]12CCCC[C@H]1CCC2, computed (isolated molecules, atoms numbered as in the SMILES, hydrogens last, from a machine-learned potential, ±0.004 eV)

| conformer | shape | energy above the lowest (eV) |
| --- | --- | --- |
| 1 | H13-O1-B2-O3 -180°; O1-B2-O3-H14 0°; O1-B2-C4-C5 121°; B2 on C4 axial; C12 on C4 equatorial; C10 on C9 equatorial | 0.000 |
| 2 | H13-O1-B2-O3 0°; O1-B2-O3-H14 1°; O1-B2-C4-C5 45°; B2 on C4 axial; C12 on C4 equatorial; C10 on C9 equatorial | 0.078 |
| 3 | H13-O1-B2-O3 0°; O1-B2-O3-H14 0°; O1-B2-C4-C5 -60°; B2 on C4 axial; C12 on C4 equatorial; C10 on C9 equatorial | 0.131 |